**Conformers (calculated, gas phase, atoms numbered as in the SMILES, hydrogens last, from a machine-learned potential, ±0.4 kJ/mol)**

CC[C@H](O)[C@H](NN)[C@]1(C)CNc2oncc21

conformer: shape | energy above the lowest (kJ/mol)
1: C1-C2-C3-O4 -55°; C2-C3-O4-H23 -89°; C2-C3-C5-N6 57°; C3-C5-N6-N7 70°; C5-N6-N7-H26 -159° | 0.0
2: C1-C2-C3-O4 -178°; C2-C3-O4-H23 168°; C2-C3-C5-N6 -150°; C3-C5-N6-N7 -54°; C5-N6-N7-H26 149° | 3.0
3: C1-C2-C3-O4 -62°; C2-C3-O4-H23 59°; C2-C3-C5-N6 -56°; C3-C5-N6-N7 -67°; C5-N6-N7-H26 155° | 3.5
4: C1-C2-C3-O4 -66°; C2-C3-O4-H23 -84°; C2-C3-C5-N6 38°; C3-C5-N6-N7 57°; C5-N6-N7-H26 136° | 5.6
5: C1-C2-C3-O4 -64°; C2-C3-O4-H23 -161°; C2-C3-C5-N6 172°; C3-C5-N6-N7 70°; C5-N6-N7-H26 32° | 10.4

CC[C@H](O)[C@H](NN)[C@@]1(C)CNc2oncc21

1: C1-C2-C3-O4 -62°; C2-C3-O4-H23 163°; C2-C3-C5-N6 -63°; C3-C5-N6-N7 114°; C5-N6-N7-H26 -85° | 0.0
2: C1-C2-C3-O4 -57°; C2-C3-O4-H23 -99°; C2-C3-C5-N6 80°; C3-C5-N6-N7 -75°; C5-N6-N7-H26 152° | 1.1
3: C1-C2-C3-O4 -172°; C2-C3-O4-H23 -173°; C2-C3-C5-N6 -166°; C3-C5-N6-N7 -71°; C5-N6-N7-H26 157° | 5.2
4: C1-C2-C3-O4 -61°; C2-C3-O4-H23 62°; C2-C3-C5-N6 64°; C3-C5-N6-N7 161°; C5-N6-N7-H26 160°; hydrogen bond N6-H···O4 2.16 Å | 5.3
5: C1-C2-C3-O4 -67°; C2-C3-O4-H23 61°; C2-C3-C5-N6 -74°; C3-C5-N6-N7 -70°; C5-N6-N7-H26 156° | 5.4

CSSCc1ccc(C)cc1

1: C1-S2-S3-C4 90°; S2-S3-C4-C5 -60°; S3-C4-C5-C6 -74° | 0.0
2: C1-S2-S3-C4 85°; S2-S3-C4-C5 -180°; S3-C4-C5-C6 -89° | 7.7
3: C1-S2-S3-C4 85°; S2-S3-C4-C5 65°; S3-C4-C5-C6 -100° | 7.8

O=C(O)c1cccc2cc(O)[nH]c12

1: O1-C2-O3-H14 0°; O1-C2-C4-C5 180°; C9-C10-O11-H19 0°; hydrogen bond N12-H···O1 2.18 Å | 0.0
2: O1-C2-O3-H14 0°; O1-C2-C4-C5 0°; C9-C10-O11-H19 1° | 8.3
3: O1-C2-O3-H14 -179°; O1-C2-C4-C5 -179°; C9-C10-O11-H19 1°; hydrogen bond N12-H···O1 2.12 Å | 20.5
4: O1-C2-O3-H14 0°; O1-C2-C4-C5 0°; C9-C10-O11-H19 -180° | 20.6
5: O1-C2-O3-H14 -179°; O1-C2-C4-C5 -178°; C9-C10-O11-H19 -172°; hydrogen bond N12-H···O1 2.08 Å | 29.2

C[C@H](C1CCCCCC1)[C@H]1CCCc2ccccc21

1: C1-C2-C3-C4 -66°; C1-C2-C10-C11 174° | 0.0
2: C1-C2-C3-C4 -41°; C1-C2-C10-C11 64° | 3.2
3: C1-C2-C3-C4 40°; C1-C2-C10-C11 -105° | 6.9
4: C1-C2-C3-C4 164°; C1-C2-C10-C11 -117° | 9.1
5: C1-C2-C3-C4 88°; C1-C2-C10-C11 74° | 12.6